Calculated reaction thermochemistry (isolated molecules, 298.15 K, machine-learned potential, ±0.6 kcal/mol):

| reaction | type | reaction enthalpy (kcal/mol) | Gibbs energy of reaction (kcal/mol) |
| --- | --- | --- | --- |
| CN(C)c1nnno1 + ClCl (chlorine) ⇌ CN(CCl)c1nnno1 + Cl (hydrogen chloride) | chlorination of a saturated carbon | -29.5 | -28.6 |